# Geometry of C=C[C@@H](OC(=O)CC(F)(F)F)c1ccc(N)cc1, C12H12F3NO2 (computed, isolated molecules, Å, at the energy minimum)

30
C=C[C@@H](OC(=O)CC(F)(F)F)c1ccc(N)cc1
C -1.3217 1.5316 -2.9584
C -0.7822 0.3565 -2.6452
C 0.1288 0.0893 -1.4884
O 0.3438 1.3477 -0.7978
C 1.4831 1.4409 -0.0998
O 2.3430 0.6047 -0.0594
C 1.5047 2.7639 0.6296
C 2.8064 3.0524 1.3295
F 2.7402 4.2591 1.9149
F 3.8372 3.0813 0.4852
F 3.0788 2.1665 2.2854
C -0.4215 -0.9373 -0.5335
C 0.4007 -1.9355 -0.0167
C -0.0916 -2.8693 0.8838
C -1.4242 -2.8189 1.2965
N -1.9393 -3.7878 2.1555
C -2.2515 -1.8169 0.7808
C -1.7540 -0.8923 -0.1237
H -1.1256 2.4162 -2.3719
H -1.9715 1.6248 -3.8158
H -0.9984 -0.5203 -3.2437
H 1.0975 -0.2540 -1.8531
H 0.7079 2.7705 1.3714
H 1.3070 3.5697 -0.0742
H 1.4410 -1.9705 -0.3103
H 0.5595 -3.6422 1.2713
H -1.2545 -4.2336 2.7423
H -2.7449 -3.4952 2.6819
H -3.2897 -1.7739 1.0841
H -2.4089 -0.1274 -0.5203

Rotational constants (GHz): 0.616, 0.218, 0.181